## Reaction thermochemistry, calculated (gas phase, 298.15 K, ±0.03 eV)

reaction	heat of reaction (eV)	ΔG (eV)
CSc1cc(O)ccn1 + ClCl (chlorine) = CSc1cc(O)c(Cl)cn1 + Cl (hydrogen chloride)	-1.272	-1.245
CSc1cc(O)ccn1 + O[N+](=O)[O-] (nitric acid) = CSc1cc(O)c([N+](=O)[O-])cn1 + O (water)	-1.407	-1.325
N#CCc1cc(=O)c2ccccc2o1 + C (methane) = CC#N (acetonitrile) + Cc1cc(=O)c2ccccc2o1	-0.126	-0.186
N#CCc1cc(=O)c2ccccc2o1 + O (water) = NC(=O)Cc1cc(=O)c2ccccc2o1	-0.850	-0.362
O=[N+]([O-])CC#CCF + C (methane) = CC#CC[N+](=O)[O-] + CF (fluoromethane)	-0.009	-0.074
O=[N+]([O-])CC#CCF + ClCl (chlorine) = O=[N+]([O-])CC#CC(F)Cl + Cl (hydrogen chloride)	-1.160	-1.126
O=COCCC(=O)O + ClCl (chlorine) = O=COC(Cl)CC(=O)O + Cl (hydrogen chloride)	-1.183	-1.153
O=COCCC(=O)O + C (methane) = CCC(=O)O (propionic acid) + COC=O (methyl formate)	0.166	0.063